# Calculated bond dissociation enthalpy by substituent (gas phase, 298.15 K, machine-learned potential, ±0.5 kcal/mol)

substituent      molecule                    product                           bond dissociation enthalpy (kcal/mol)
benzyl           OCc1cccc(Cc2ccccc2)c1       OCc1c[c]cc(Cc2ccccc2)c1 + [H]     112.4
tert-butyl       CC(C)(C)c1cccc(CO)c1        CC(C)(C)c1c[c]cc(CO)c1 + [H]      112.4
amino            Nc1cccc(CO)c1               Nc1c[c]cc(CO)c1 + [H]             112.4
isopropyl        CC(C)c1cccc(CO)c1           CC(C)c1c[c]cc(CO)c1 + [H]         112.4
ethyl            CCc1cccc(CO)c1              CCc1c[c]cc(CO)c1 + [H]            112.5
methyl           Cc1cccc(CO)c1               Cc1c[c]cc(CO)c1 + [H]             112.5
H                benzyl alcohol, OCc1ccccc1  OCc1c[c]ccc1 + [H]                112.5
cyclopropyl      OCc1cccc(C2CC2)c1           OCc1c[c]cc(C2CC2)c1 + [H]         112.5
methylthio       CSc1cccc(CO)c1              CSc1c[c]cc(CO)c1 + [H]            112.5
acetamido        CC(=O)Nc1cccc(CO)c1         CC(=O)Nc1c[c]cc(CO)c1 + [H]       112.6
mercapto         OCc1cccc(S)c1               OCc1c[c]cc(S)c1 + [H]             112.6
hydroxy          OCc1cccc(O)c1               OCc1c[c]cc(O)c1 + [H]             112.7
acetyl           CC(=O)c1cccc(CO)c1          CC(=O)c1c[c]cc(CO)c1 + [H]        112.7
chloro           OCc1cccc(Cl)c1              OCc1c[c]cc(Cl)c1 + [H]            112.9
acetoxy          CC(=O)Oc1cccc(CO)c1         CC(=O)Oc1c[c]cc(CO)c1 + [H]       112.9
carboxy          O=C(O)c1cccc(CO)c1          O=C(O)c1c[c]cc(CO)c1 + [H]        112.9
formyl           O=Cc1cccc(CO)c1             O=Cc1c[c]cc(CO)c1 + [H]           113.0
trifluoromethyl  OCc1cccc(C(F)(F)F)c1        OCc1c[c]cc(C(F)(F)F)c1 + [H]      113.3
cyano            N#Cc1cccc(CO)c1             N#Cc1c[c]cc(CO)c1 + [H]           113.3
nitro            O=[N+]([O-])c1cccc(CO)c1    O=[N+]([O-])c1c[c]cc(CO)c1 + [H]  113.3